Calculated bond dissociation enthalpies (isolated molecules, 298.15 K, ±2 kJ/mol)

O=C1CCCCN1C1CC1

bond: radicals formed | bond dissociation enthalpy (kJ/mol)
C-H: O=C1CCCCN1C1[CH]C1 + [H] (hydrogen atom) | 457
C-H: O=C1CCCCN1[C]1CC1 + [H] (hydrogen atom) | 426
C-N: O=C1CCCC[N]1 + [CH]1CC1 | 421
C-H: O=C1CC[CH]CN1C1CC1 + [H] (hydrogen atom) | 416
C-H: O=C1C[CH]CCN1C1CC1 + [H] (hydrogen atom) | 414
C-H: O=C1[CH]CCCN1C1CC1 + [H] (hydrogen atom) | 391
C-H: O=C1CCC[CH]N1C1CC1 + [H] (hydrogen atom) | 382

O=C1CCCCN1Cl

C-H: O=C1CC[CH]CN1Cl + [H] (hydrogen atom) | 419
C-H: O=C1C[CH]CCN1Cl + [H] (hydrogen atom) | 416
C-H: O=C1[CH]CCCN1Cl + [H] (hydrogen atom) | 393
C-H: O=C1CCC[CH]N1Cl + [H] (hydrogen atom) | 390
Cl-N: O=C1CCCC[N]1 + [Cl] (chlorine atom) | 264

O=C1CCCCN1F

C-H: O=C1CC[CH]CN1F + [H] (hydrogen atom) | 421
C-H: O=C1C[CH]CCN1F + [H] (hydrogen atom) | 416
C-H: O=C1CCC[CH]N1F + [H] (hydrogen atom) | 396
C-H: O=C1[CH]CCCN1F + [H] (hydrogen atom) | 395
F-N: O=C1CCCC[N]1 + [F] (fluorine atom) | 300

O=C1CCCCN1O

C-H: O=C1CC[CH]CN1O + [H] (hydrogen atom) | 418
C-H: O=C1C[CH]CCN1O + [H] (hydrogen atom) | 415
C-H: O=C1[CH]CCCN1O + [H] (hydrogen atom) | 393
C-H: O=C1CCC[CH]N1O + [H] (hydrogen atom) | 383
O-H: [O]N1CCCCC1=O + [H] (hydrogen atom) | 350
N-O: O=C1CCCC[N]1 + [OH] (hydroxyl radical) | 300

O=C1CCCCN1[N+](=O)[O-]

C-H: O=C1CC[CH]CN1[N+](=O)[O-] + [H] (hydrogen atom) | 420
C-H: O=C1C[CH]CCN1[N+](=O)[O-] + [H] (hydrogen atom) | 417
C-H: O=C1CCC[CH]N1[N+](=O)[O-] + [H] (hydrogen atom) | 399
C-H: O=C1[CH]CCCN1[N+](=O)[O-] + [H] (hydrogen atom) | 391
N-N: O=C1CCCC[N]1 + O=[N+][O-] | 187

O=CC1CCN(CO)C(=O)C1

O-H: [O]CN1CCC(C=O)CC1=O + [H] (hydrogen atom) | 449
C-H: O=CC1[CH]CN(CO)C(=O)C1 + [H] (hydrogen atom) | 419
C-N: O=CC1CC[N]C(=O)C1 + [CH2]O | 401
C-H: O=CC1[CH]C(=O)N(CO)CC1 + [H] (hydrogen atom) | 394
C-O: [CH2]N1CCC(C=O)CC1=O + [OH] (hydroxyl radical) | 388
C-H: O=CC1CCN([CH]O)C(=O)C1 + [H] (hydrogen atom) | 388
C-H: O=CC1C[CH]N(CO)C(=O)C1 + [H] (hydrogen atom) | 383
C-H: O=[C]C1CCN(CO)C(=O)C1 + [H] (hydrogen atom) | 375
C-H: O=C[C]1CCN(CO)C(=O)C1 + [H] (hydrogen atom) | 365
C-C: [CH]=O (formyl radical) + O=C1C[CH]CCN1CO | 342

O=CC1CCN(Cl)C(=O)C1

C-H: O=CC1[CH]CN(Cl)C(=O)C1 + [H] (hydrogen atom) | 423
C-H: O=CC1[CH]C(=O)N(Cl)CC1 + [H] (hydrogen atom) | 394
C-H: O=CC1C[CH]N(Cl)C(=O)C1 + [H] (hydrogen atom) | 390
C-H: O=[C]C1CCN(Cl)C(=O)C1 + [H] (hydrogen atom) | 376
C-H: O=C[C]1CCN(Cl)C(=O)C1 + [H] (hydrogen atom) | 366
C-C: [CH]=O (formyl radical) + O=C1C[CH]CCN1Cl | 341
Cl-N: O=CC1CC[N]C(=O)C1 + [Cl] (chlorine atom) | 264

O=CC1CCN(F)C(=O)C1

C-H: O=CC1[CH]CN(F)C(=O)C1 + [H] (hydrogen atom) | 423
C-H: O=CC1[CH]C(=O)N(F)CC1 + [H] (hydrogen atom) | 396
C-H: O=CC1C[CH]N(F)C(=O)C1 + [H] (hydrogen atom) | 396
C-H: O=[C]C1CCN(F)C(=O)C1 + [H] (hydrogen atom) | 375
C-H: O=C[C]1CCN(F)C(=O)C1 + [H] (hydrogen atom) | 366
C-C: [CH]=O (formyl radical) + O=C1C[CH]CCN1F | 340
F-N: O=CC1CC[N]C(=O)C1 + [F] (fluorine atom) | 300